# Bond dissociation enthalpy by substituent (computed, isolated molecules, 298.15 K, ±0.5 kcal/mol)

| substituent | molecule | product | bond dissociation enthalpy (kcal/mol) |
| --- | --- | --- | --- |
| methoxy | COCOS(C)(=O)=O | COC[O] + C[S](=O)=O | 80.0 |
| vinyl | C=CCOS(C)(=O)=O | C=CC[O] + C[S](=O)=O | 81.2 |
| isopropyl | CC(C)COS(C)(=O)=O | CC(C)C[O] + C[S](=O)=O | 81.5 |
| 4-fluorophenyl | CS(=O)(=O)OCc1ccc(F)cc1 | C[S](=O)=O + [O]Cc1ccc(F)cc1 | 82.4 |
| nitro | CS(=O)(=O)OC[N+](=O)[O-] | C[S](=O)=O + [O]C[N+](=O)[O-] | 79.5 |
| acetoxy | CC(=O)OCOS(C)(=O)=O | CC(=O)OC[O] + C[S](=O)=O | 77.8 |
| fluoromethyl | CS(=O)(=O)OCCF | C[S](=O)=O + [O]CCF | 81.8 |
| 2-furyl | CS(=O)(=O)OCc1ccco1 | C[S](=O)=O + [O]Cc1ccco1 | 81.7 |
| mercapto | CS(=O)(=O)OCS | C[S](=O)=O + [O]CS | 78.3 |
| hydroxy | CS(=O)(=O)OCO | C[S](=O)=O + [O]CO | 80.1 |
| 4-nitrophenyl | CS(=O)(=O)OCc1ccc([N+](=O)[O-])cc1 | C[S](=O)=O + [O]Cc1ccc([N+](=O)[O-])cc1 | 80.3 |
| methoxycarbonyl | COC(=O)COS(C)(=O)=O | COC(=O)C[O] + C[S](=O)=O | 83.2 |
| cyclobutyl | CS(=O)(=O)OCC1CCC1 | C[S](=O)=O + [O]CC1CCC1 | 81.2 |
| dihydroxyboryl | CS(=O)(=O)OCB(O)O | C[S](=O)=O + [O]CB(O)O | 79.0 |
| cyano | CS(=O)(=O)OCC#N | C[S](=O)=O + N#CC[O] | 79.6 |
| trimethylsilyl | C[Si](C)(C)COS(C)(=O)=O | C[Si](C)(C)C[O] + C[S](=O)=O | 73.0 |
| 2-thienyl | CS(=O)(=O)OCc1cccs1 | C[S](=O)=O + [O]Cc1cccs1 | 81.6 |
| propargyl | C#CCCOS(C)(=O)=O | C#CCC[O] + C[S](=O)=O | 80.5 |
| carbamoyl | CS(=O)(=O)OCC(N)=O | C[S](=O)=O + NC(=O)C[O] | 79.9 |
| methyl | CCOS(C)(=O)=O | CC[O] + C[S](=O)=O | 81.6 |

| substituent | molecule | product | bond dissociation enthalpy (kcal/mol) |
| --- | --- | --- | --- |
| H | 3-carbamoylpyridine (NC(=O)c1cccnc1) | NC(=O)c1[c]nccc1 + [H] | 104.6 |
| methyl | Cc1cncc(C(N)=O)c1 | Cc1cn[c]c(C(N)=O)c1 + [H] | 104.7 |
| dimethylamino | CN(C)c1cncc(C(N)=O)c1 | CN(C)c1cn[c]c(C(N)=O)c1 + [H] | 105.7 |
| carbamoyl | NC(=O)c1cncc(C(N)=O)c1 | NC(=O)c1[c]ncc(C(N)=O)c1 + [H] | 105.0 |
| trifluoromethyl | NC(=O)c1cncc(C(F)(F)F)c1 | NC(=O)c1[c]ncc(C(F)(F)F)c1 + [H] | 105.2 |
| hydroxy | NC(=O)c1cncc(O)c1 | NC(=O)c1[c]ncc(O)c1 + [H] | 105.9 |
| chloro | NC(=O)c1cncc(Cl)c1 | NC(=O)c1[c]ncc(Cl)c1 + [H] | 105.6 |
| phenyl | NC(=O)c1cncc(-c2ccccc2)c1 | NC(=O)c1[c]ncc(-c2ccccc2)c1 + [H] | 105.0 |
| amino | NC(=O)c1cncc(N)c1 | NC(=O)c1[c]ncc(N)c1 + [H] | 105.8 |
| cyclopropyl | NC(=O)c1cncc(C2CC2)c1 | NC(=O)c1[c]ncc(C2CC2)c1 + [H] | 104.9 |
| ethynyl | C#Cc1cncc(C(N)=O)c1 | C#Cc1cn[c]c(C(N)=O)c1 + [H] | 105.2 |
| isopropyl | CC(C)c1cncc(C(N)=O)c1 | CC(C)c1cn[c]c(C(N)=O)c1 + [H] | 104.7 |
| ethyl | CCc1cncc(C(N)=O)c1 | CCc1cn[c]c(C(N)=O)c1 + [H] | 104.8 |
| hydroxymethyl | NC(=O)c1cncc(CO)c1 | NC(=O)c1[c]ncc(CO)c1 + [H] | 104.9 |
| carboxy | NC(=O)c1cncc(C(=O)O)c1 | NC(=O)c1[c]ncc(C(=O)O)c1 + [H] | 105.1 |
| fluoro | NC(=O)c1cncc(F)c1 | NC(=O)c1[c]ncc(F)c1 + [H] | 105.9 |
| acetoxy | CC(=O)Oc1cncc(C(N)=O)c1 | CC(=O)Oc1cn[c]c(C(N)=O)c1 + [H] | 105.6 |
| acetyl | CC(=O)c1cncc(C(N)=O)c1 | CC(=O)c1cn[c]c(C(N)=O)c1 + [H] | 105.0 |
| methoxycarbonyl | COC(=O)c1cncc(C(N)=O)c1 | COC(=O)c1cn[c]c(C(N)=O)c1 + [H] | 105.0 |
| aminomethyl | NCc1cncc(C(N)=O)c1 | NCc1cn[c]c(C(N)=O)c1 + [H] | 104.8 |

| substituent | molecule | product | bond dissociation enthalpy (kcal/mol) |
| --- | --- | --- | --- |
| aminomethyl | NCC1CCN(CN)C1 | NC[C]1CCN(CN)C1 + [H] | 96.6 |
| methylthio | CSC1CCN(CN)C1 | CS[C]1CCN(CN)C1 + [H] | 91.7 |
| nitro | NCN1CCC([N+](=O)[O-])C1 | NCN1CC[C]([N+](=O)[O-])C1 + [H] | 93.2 |
| tert-butyl | CC(C)(C)C1CCN(CN)C1 | CC(C)(C)[C]1CCN(CN)C1 + [H] | 95.4 |
| carboxy | NCN1CCC(C(=O)O)C1 | NCN1CC[C](C(=O)O)C1 + [H] | 89.9 |
| cyano | N#CC1CCN(CN)C1 | N#C[C]1CCN(CN)C1 + [H] | 89.2 |
| isopropyl | CC(C)C1CCN(CN)C1 | CC(C)[C]1CCN(CN)C1 + [H] | 96.5 |
| ethynyl | C#CC1CCN(CN)C1 | C#C[C]1CCN(CN)C1 + [H] | 85.7 |
| bromo | NCN1CCC(Br)C1 | NCN1CC[C](Br)C1 + [H] | 96.5 |
| methylsulfonyl | CS(=O)(=O)C1CCN(CN)C1 | CS(=O)(=O)[C]1CCN(CN)C1 + [H] | 97.8 |
| acetamido | CC(=O)NC1CCN(CN)C1 | CC(=O)N[C]1CCN(CN)C1 + [H] | 94.0 |
| hydroxy | NCN1CCC(O)C1 | NCN1CC[C](O)C1 + [H] | 96.3 |
| carbamoyl | NCN1CCC(C(N)=O)C1 | NCN1CC[C](C(N)=O)C1 + [H] | 92.4 |
| dimethylamino | CN(C)C1CCN(CN)C1 | CN(C)[C]1CCN(CN)C1 + [H] | 91.4 |
| hydroxymethyl | NCN1CCC(CO)C1 | NCN1CC[C](CO)C1 + [H] | 99.4 |
| methoxy | COC1CCN(CN)C1 | CO[C]1CCN(CN)C1 + [H] | 95.2 |
| amino | NCN1CCC(N)C1 | NCN1CC[C](N)C1 + [H] | 90.9 |
| trifluoromethyl | NCN1CCC(C(F)(F)F)C1 | NCN1CC[C](C(F)(F)F)C1 + [H] | 99.0 |
| mercapto | NCN1CCC(S)C1 | NCN1CC[C](S)C1 + [H] | 92.2 |
| ethyl | CCC1CCN(CN)C1 | CC[C]1CCN(CN)C1 + [H] | 96.2 |